# Conformers, calculated (isolated molecules, atoms numbered as in the SMILES, hydrogens last, ±0.1 kcal/mol)

## Nc1ccc(CC(=O)[C@@H](O)c2ccncc2)cc1

conformer: shape | relative energy (kcal/mol)
1: H19-N1-C2-C3 157°; C4-C5-C6-C7 126°; C5-C6-C7-O8 122°; C6-C7-C9-O10 -180°; C7-C9-O10-H26 -3°; hydrogen bond O10-H···O8 1.95 Å | 0.00
2: H19-N1-C2-C3 -157°; C4-C5-C6-C7 129°; C5-C6-C7-O8 121°; C6-C7-C9-O10 180°; C7-C9-O10-H26 -3°; hydrogen bond O10-H···O8 1.95 Å | 0.03
3: H19-N1-C2-C3 157°; C4-C5-C6-C7 -59°; C5-C6-C7-O8 111°; C6-C7-C9-O10 176°; C7-C9-O10-H26 -1°; hydrogen bond O10-H···O8 1.95 Å | 0.06
4: H19-N1-C2-C3 -158°; C4-C5-C6-C7 75°; C5-C6-C7-O8 -142°; C6-C7-C9-O10 159°; C7-C9-O10-H26 15°; hydrogen bond O10-H···O8 1.99 Å | 0.31
5: H19-N1-C2-C3 -159°; C4-C5-C6-C7 65°; C5-C6-C7-O8 -131°; C6-C7-C9-O10 158°; C7-C9-O10-H26 15°; hydrogen bond O10-H···O8 1.99 Å | 0.34

## O=C(CB(O)O)[C@@H](O)Br

1: O1-C2-C3-B4 -49°; C2-C3-B4-O5 30°; C3-B4-O5-H12 -3°; C3-B4-O6-H13 -178°; O1-C2-C7-O8 -14°; hydrogen bond O5-H···O1 2.04 Å; hydrogen bond O8-H···O1 2.05 Å | 0.00
2: O1-C2-C3-B4 48°; C2-C3-B4-O5 -30°; C3-B4-O5-H12 2°; C3-B4-O6-H13 -2°; O1-C2-C7-O8 -13°; hydrogen bond O5-H···O1 2.03 Å; hydrogen bond O8-H···O1 2.05 Å | 3.34
3: O1-C2-C3-B4 97°; C2-C3-B4-O5 -152°; C3-B4-O5-H12 -178°; C3-B4-O6-H13 180°; O1-C2-C7-O8 -14°; hydrogen bond O8-H···O1 2.02 Å | 5.07
4: O1-C2-C3-B4 -50°; C2-C3-B4-O5 32°; C3-B4-O5-H12 -2°; C3-B4-O6-H13 4°; O1-C2-C7-O8 136°; hydrogen bond O5-H···O1 2.03 Å | 6.91
5: O1-C2-C3-B4 43°; C2-C3-B4-O5 153°; C3-B4-O5-H12 -4°; C3-B4-O6-H13 3°; O1-C2-C7-O8 129°; hydrogen bond O6-H···O1 1.98 Å | 7.79

## O=C(CB(O)O)[C@@H](O)C(F)(F)F

1: O1-C2-C3-B4 36°; C2-C3-B4-O5 -24°; C3-B4-O5-H15 2°; C3-B4-O6-H16 177°; O1-C2-C7-O8 -7°; hydrogen bond O5-H···O1 1.98 Å; hydrogen bond O8-H···O1 1.98 Å | 0.00
2: O1-C2-C3-B4 -55°; C2-C3-B4-O5 32°; C3-B4-O5-H15 -2°; C3-B4-O6-H16 -178°; O1-C2-C7-O8 -9°; hydrogen bond O5-H···O1 2.09 Å; hydrogen bond O8-H···O1 1.97 Å | 0.25
3: O1-C2-C3-B4 45°; C2-C3-B4-O5 -28°; C3-B4-O5-H15 1°; C3-B4-O6-H16 -2°; O1-C2-C7-O8 -6°; hydrogen bond O5-H···O1 2.01 Å; hydrogen bond O8-H···O1 1.97 Å | 3.06
4: O1-C2-C3-B4 23°; C2-C3-B4-O5 -16°; C3-B4-O5-H15 2°; C3-B4-O6-H16 178°; O1-C2-C7-O8 154°; hydrogen bond O5-H···O1 1.93 Å | 3.27
5: O1-C2-C3-B4 85°; C2-C3-B4-O5 -25°; C3-B4-O5-H15 -179°; C3-B4-O6-H16 -4°; O1-C2-C7-O8 138° | 7.43

## O=C(CB(O)O)[C@@H](O)[C@@H]1CO1

1: O1-C2-C3-B4 42°; C2-C3-B4-O5 155°; C3-B4-O5-H14 177°; C3-B4-O6-H15 2°; O1-C2-C7-O8 -2°; hydrogen bond O6-H···O1 1.98 Å; hydrogen bond O8-H···O1 1.98 Å | 0.00
2: O1-C2-C3-B4 -79°; C2-C3-B4-O5 76°; C3-B4-O5-H14 -3°; C3-B4-O6-H15 7°; O1-C2-C7-O8 3°; hydrogen bond O6-H···O11 2.03 Å; hydrogen bond O8-H···O1 1.98 Å | 1.38
3: O1-C2-C3-B4 115°; C2-C3-B4-O5 -117°; C3-B4-O5-H14 -179°; C3-B4-O6-H15 0°; O1-C2-C7-O8 168°; hydrogen bond O6-H···O8 1.90 Å | 7.93
4: O1-C2-C3-B4 106°; C2-C3-B4-O5 67°; C3-B4-O5-H14 1°; C3-B4-O6-H15 2°; O1-C2-C7-O8 173°; hydrogen bond O5-H···O8 1.93 Å | 8.60